Computed forces (±0.009 eV/Å), one bond to hydrogen stretched or pressed. Atoms in the order of the SMILES, hydrogens last

| molecule | bond | relaxed length (Å) | length (Å) | force on H, away from its neighbour (eV/Å) | energy above the relaxed shape (eV) |
| --- | --- | --- | --- | --- | --- |
| C=C(C)[C@H](Cc1ccc(C)cc1)OC(C)=O | C3–H19 | 1.10 | 1.31 | -3.96 | 0.53 |